## Bond dissociation enthalpy by substituent, calculated (isolated molecules, 298.15 K, from a machine-learned potential, ±0.6 kcal/mol)

| substituent | molecule | product | bond dissociation enthalpy (kcal/mol) |
| --- | --- | --- | --- |
| phenyl | NC(=O)c1cc(-c2ccccc2)on1 | NC(=O)c1[c]c(-c2ccccc2)on1 + [H] | 122.8 |
| cyclopropyl | NC(=O)c1cc(C2CC2)on1 | NC(=O)c1[c]c(C2CC2)on1 + [H] | 122.8 |
| isopropyl | CC(C)c1cc(C(N)=O)no1 | CC(C)c1[c]c(C(N)=O)no1 + [H] | 122.9 |
| methyl | Cc1cc(C(N)=O)no1 | Cc1[c]c(C(N)=O)no1 + [H] | 123.0 |
| aminomethyl | NCc1cc(C(N)=O)no1 | NCc1[c]c(C(N)=O)no1 + [H] | 123.0 |
| dimethylamino | CN(C)c1cc(C(N)=O)no1 | CN(C)c1[c]c(C(N)=O)no1 + [H] | 123.1 |
| H | NC(=O)c1ccon1 | NC(=O)c1[c]con1 + [H] | 123.3 |
| formyl | NC(=O)c1cc(C=O)on1 | NC(=O)c1[c]c(C=O)on1 + [H] | 124.3 |
| chloro | NC(=O)c1cc(Cl)on1 | NC(=O)c1[c]c(Cl)on1 + [H] | 124.3 |
| trifluoromethyl | NC(=O)c1cc(C(F)(F)F)on1 | NC(=O)c1[c]c(C(F)(F)F)on1 + [H] | 124.4 |
| carbamoyl | NC(=O)c1cc(C(N)=O)on1 | NC(=O)c1[c]c(C(N)=O)on1 + [H] | 124.5 |
| nitro | NC(=O)c1cc([N+](=O)[O-])on1 | NC(=O)c1[c]c([N+](=O)[O-])on1 + [H] | 125.1 |

| substituent | molecule | product | bond dissociation enthalpy (kcal/mol) |
| --- | --- | --- | --- |
| ethyl | CCCc1cccc(CC)c1 | CCCc1[c]c(CC)ccc1 + [H] | 112.3 |
| methoxy | CCCc1cccc(OC)c1 | CCCc1[c]c(OC)ccc1 + [H] | 112.4 |
| hydroxymethyl | CCCc1cccc(CO)c1 | CCCc1[c]c(CO)ccc1 + [H] | 112.5 |
| carboxymethyl | CCCc1cccc(CC(=O)O)c1 | CCCc1[c]c(CC(=O)O)ccc1 + [H] | 112.7 |
| diazomethyl | CCCc1cccc(C=[N+]=[N-])c1 | CCCc1[c]c(C=[N+]=[N-])ccc1 + [H] | 112.9 |
| dimethoxyphosphoryl | CCCc1cccc(P(=O)(OC)OC)c1 | CCCc1[c]c(P(=O)(OC)OC)ccc1 + [H] | 113.1 |
| oxiranyl | CCCc1cccc(C2CO2)c1 | CCCc1[c]c(C2CO2)ccc1 + [H] | 113.5 |
| acetoxy | CCCc1cccc(OC(C)=O)c1 | CCCc1[c]c(OC(C)=O)ccc1 + [H] | 113.6 |
| bromo | CCCc1cccc(Br)c1 | CCCc1[c]c(Br)ccc1 + [H] | 113.8 |
| nitrosooxy | CCCc1cccc(ON=O)c1 | CCCc1[c]c(ON=O)ccc1 + [H] | 113.9 |
| methylsulfonyl | CCCc1cccc(S(C)(=O)=O)c1 | CCCc1[c]c(S(C)(=O)=O)ccc1 + [H] | 114.2 |
| fluoro | CCCc1cccc(F)c1 | CCCc1[c]c(F)ccc1 + [H] | 115.1 |

| substituent | molecule | product | bond dissociation enthalpy (kcal/mol) |
| --- | --- | --- | --- |
| phenyl | O=[N+]([O-])CC(O)Cc1ccccc1 | O=[N+]([O-])C[CH]O + [CH2]c1ccccc1 | 74.5 |
| azido | [N-]=[N+]=NCC(O)C[N+](=O)[O-] | [CH2]N=[N+]=[N-] + O=[N+]([O-])C[CH]O | 77.4 |
| mercapto | O=[N+]([O-])CC(O)CS | O=[N+]([O-])C[CH]O + [CH2]S | 80.1 |
| amino | NCC(O)C[N+](=O)[O-] | [CH2]N + O=[N+]([O-])C[CH]O | 80.5 |
| cyclopropyl | O=[N+]([O-])CC(O)CC1CC1 | O=[N+]([O-])C[CH]O + [CH2]C1CC1 | 83.4 |
| nitro | O=[N+]([O-])CC(O)C[N+](=O)[O-] | [CH2][N+](=O)[O-] + O=[N+]([O-])C[CH]O | 83.6 |
| hydroxy | O=[N+]([O-])CC(O)CO | O=[N+]([O-])C[CH]O + [CH2]O | 83.7 |
| bromo | O=[N+]([O-])CC(O)CBr | O=[N+]([O-])C[CH]O + [CH2]Br | 84.9 |
| methyl | CCC(O)C[N+](=O)[O-] | [CH2]C + O=[N+]([O-])C[CH]O | 85.7 |
| ethyl | CCCC(O)C[N+](=O)[O-] | [CH2]CC + O=[N+]([O-])C[CH]O | 86.0 |
| trifluoromethyl | O=[N+]([O-])CC(O)CC(F)(F)F | O=[N+]([O-])C[CH]O + [CH2]C(F)(F)F | 86.7 |
| phosphonooxy | O=[N+]([O-])CC(O)COP(=O)(O)O | O=[N+]([O-])C[CH]O + [CH2]OP(=O)(O)O | 88.1 |